# Electron affinities of radicals, calculated (gas phase, 298.15 K, from a machine-learned potential, ±0.4 kcal/mol)

{"radical": "C=C([O])C1CO1", "anion": "C=C([O-])C1CO1", "electron_affinity_kcal_per_mol": 47.3}